## Conformers (computed, gas phase, atoms numbered as in the SMILES, hydrogens last, ±0.004 eV)

### C#C/C=C\SC(C=C)C=C

conformer	shape	ΔE (eV)
1	C3-C4-S5-C6 -178°; C4-S5-C6-C7 -66°; S5-C6-C7-C8 119°; S5-C6-C9-C10 129°	0.000
2	C3-C4-S5-C6 174°; C4-S5-C6-C7 178°; S5-C6-C7-C8 112°; S5-C6-C9-C10 -117°	0.002
3	C3-C4-S5-C6 -172°; C4-S5-C6-C7 70°; S5-C6-C7-C8 0°; S5-C6-C9-C10 115°	0.007
4	C3-C4-S5-C6 -172°; C4-S5-C6-C7 71°; S5-C6-C7-C8 118°; S5-C6-C9-C10 130°	0.016
5	C3-C4-S5-C6 176°; C4-S5-C6-C7 -71°; S5-C6-C7-C8 -5°; S5-C6-C9-C10 110°	0.035

### C#C/C=C\S[C@@H](C=C)N(C)C

conformer	shape	ΔE (eV)
1	C3-C4-S5-C6 -171°; C4-S5-C6-C7 -46°; S5-C6-C7-C8 143°; S5-C6-N9-C10 70°	0.000
2	C3-C4-S5-C6 -172°; C4-S5-C6-C7 -51°; S5-C6-C7-C8 -22°; S5-C6-N9-C10 62°	0.028
3	C3-C4-S5-C6 -178°; C4-S5-C6-C7 79°; S5-C6-C7-C8 -2°; S5-C6-N9-C10 -61°	0.031
4	C3-C4-S5-C6 170°; C4-S5-C6-C7 144°; S5-C6-C7-C8 145°; S5-C6-N9-C10 73°	0.034
5	C3-C4-S5-C6 -176°; C4-S5-C6-C7 79°; S5-C6-C7-C8 143°; S5-C6-N9-C10 74°	0.073

### C#C/C=C/S[C@@H](C=C)P(C)C

conformer	shape	ΔE (eV)
1	C3-C4-S5-C6 153°; C4-S5-C6-C7 67°; S5-C6-C7-C8 -118°; S5-C6-P9-C10 72°	0.000
2	C3-C4-S5-C6 150°; C4-S5-C6-C7 -61°; S5-C6-C7-C8 -121°; S5-C6-P9-C10 171°	0.029
3	C3-C4-S5-C6 -161°; C4-S5-C6-C7 54°; S5-C6-C7-C8 -130°; S5-C6-P9-C10 175°	0.031
4	C3-C4-S5-C6 176°; C4-S5-C6-C7 68°; S5-C6-C7-C8 11°; S5-C6-P9-C10 -48°	0.042
5	C3-C4-S5-C6 176°; C4-S5-C6-C7 -62°; S5-C6-C7-C8 110°; S5-C6-P9-C10 63°	0.046